# Enthalpies of isomers, computed (gas phase, 298.15 K)

## C13H11FN4O2 (±0.9 kcal/mol)

isomer: ΔH relative to the lowest isomer listed (kcal/mol)
- CC(=O)Nc1ccccc1C(=O)Nc1cnc(F)cn1: 0.0
- Nc1nc(C=O)c(F)cc1OC/N=N/c1ccccc1: 68.0

## C5H10ClN (±0.3 kcal/mol)

- CCCC(=N)CCl: 0.0
- C=CC[C@@H](N)CCl: 6.6
- N[C@@H](Cl)CC1CC1: 9.0
- NC/C=C/CCCl: 9.4
- C/C(=C\Cl)N(C)C: 15.5
- CC[C@@H]1N[C@H]1CCl: 16.2

## C15H21N2O3P (±0.9 kcal/mol)

- COCCOc1cnc2cc([C@@H](O)P(C)C)c(C)cc2n1: 0.0
- C#CC[P@@](C)C#C[C@@]1(OC2([N+](=O)[O-])CCC2)CCC[C@H]1N: 139.0

## C13H13NO2 (±0.3 kcal/mol)

- N#CCCC(=O)/C=C(\O)Cc1ccccc1: 0.0
- N#CCCC(=O)/C=C(/O)Cc1ccccc1: 9.3

## C16H22FNS (±0.3 kcal/mol)

- N[C@@H]1CC[C@@H](Sc2ccccc2F)[C@@H]2CCC[C@@H]2C1: 0.0
- N[C@@H]1CC[C@@H](Sc2ccccc2F)[C@@H]2CCC[C@H]2C1: 1.1
- N[C@@H]1CC[C@@H](Sc2ccccc2F)[C@H]2CCC[C@@H]2C1: 1.5
- N[C@@H]1CC[C@@H](Sc2ccccc2F)[C@H]2CCC[C@H]2C1: 2.3

## C6H6FNO2 (±0.2 kcal/mol)

- C#C/C=N\OC(=O)CCF: 0.0
- C#C/C=N/OC(=O)CCF: 0.4

## C17H25N3O (±0.9 kcal/mol)

- CC(=O)Nc1ccccc1N[C@@H]1CN[C@H]2CCCC[C@@H]2C1: 0.0
- C[C@@H](CN(C)C)c1cc(C(C)(C)C)cc2nncc(O)c12: 40.0
- O=C(C[C@@H]1CCC[C@H]2CCCN[C@@H]2CC1)c1ccnnc1: 50.6
- c1ccc(NC[C@@H]2CNC[C@@H]2O[C@@]23CCCN[C@@H]2C3)cc1: 65.1

## C7H14N2O4S (±0.2 kcal/mol)

- CC(=O)N[C@@H]1CCC[C@@]1(O)S(N)(=O)=O: 0.0
- CC(=O)N[C@@H]1CCC[C@]1(O)S(N)(=O)=O: 0.6